# Calculated vibrations (gas phase, harmonic)

## Cl[C@@H]1CCC[C@H](/C=N\c2ccccc2)CC1, C14H18ClN

Vibrational wavenumbers, cm⁻¹: 13, 22, 31, 75, 105, 115, 176, 218, 253, 285, 302, 341, 360, 386, 411, 444, 461, 508, 535, 570, 585, 629, 648, 708, 711, 769, 782, 803, 830, 849, 866, 880, 886, 920, 962, 969, 982, 999, 1016, 1021, 1024, 1046, 1069, 1081, 1095, 1102, 1153, 1163, 1170, 1179, 1187, 1219, 1229, 1244, 1274, 1288, 1296, 1310, 1331, 1347, 1350, 1368, 1386, 1393, 1398, 1406, 1410, 1423, 1478, 1482, 1488, 1493, 1495, 1513, 1524, 1627, 1646, 1711, 3018, 3020, 3023, 3034, 3049, 3054, 3064, 3077, 3080, 3086, 3089, 3096, 3099, 3179, 3184, 3194, 3199, 3210
Zero-point energy: 769 kJ/mol
Entropy at 298.15 K (vibrations below 60 cm^-1 counted as 60): 506.6 J/(mol K)
Rotational constants (GHz): 0.943, 0.234, 0.228

## Cl[C@@H]1CCC[C@@H](CC[C@@H]2CCCCCSC2)[C@H]2CCC[C@H]21, C19H33ClS

Vibrational wavenumbers, cm⁻¹: 13, 24, 31, 64, 78, 94, 110, 147, 152, 180, 190, 200, 206, 233, 247, 256, 279, 292, 297, 327, 339, 356, 379, 392, 404, 418, 452, 468, 482, 506, 538, 572, 616, 657, 687, 728, 734, 753, 769, 782, 804, 815, 829, 839, 845, 859, 892, 906, 911, 927, 930, 953, 965, 967, 991, 1009, 1024, 1033, 1044, 1044, 1054, 1066, 1079, 1090, 1099, 1110, 1118, 1129, 1132, 1148, 1152, 1159, 1178, 1187, 1202, 1218, 1222, 1223, 1236, 1247, 1258, 1264, 1272, 1287, 1290, 1294, 1305, 1314, 1320, 1321, 1326, 1329, 1336, 1344, 1350, 1353, 1354, 1365, 1380, 1385, 1390, 1391, 1394, 1400, 1400, 1403, 1410, 1412, 1424, 1460, 1470, 1480, 1485, 1490, 1490, 1495, 1496, 1497, 1498, 1501, 1510, 1517, 1521, 2981, 3009, 3010, 3010, 3017, 3017, 3019, 3022, 3028, 3030, 3032, 3035, 3037, 3039, 3039, 3045, 3050, 3051, 3053, 3064, 3066, 3067, 3069, 3079, 3082, 3084, 3086, 3093, 3094, 3105, 3106, 3114, 3121
Zero-point energy: 1297 kJ/mol
Entropy at 298.15 K (vibrations below 60 cm^-1 counted as 60): 624.2 J/(mol K)
Rotational constants (GHz): 0.417, 0.120, 0.114